Tautomers, calculated (gas phase, 298.15 K, ±0.03 eV)

tautomer A	tautomer B	ΔH (A to B) (eV)	ΔG (A to B) (eV)
CC(C)(C)COC(=O)C(O)Cc1ccccc1	CC(C)(C)COC(O)C(=O)Cc1ccccc1	0.596	0.592
CC(C)(C)COC(=O)C(O)Cc1ccccc1	CC(C)(C)COC(O)=C(O)Cc1ccccc1	1.133	1.124
CC(C)(C)COC(=O)C(O)Cc1ccccc1	CC(C)(C)COC(O)C(O)=Cc1ccccc1	0.978	0.979
COc1ccc(C=CC(O)[N+](=O)[O-])cc1	COc1ccc(C=CC(O)=[N+]([O-])O)cc1	0.129	0.136